Computed proton affinities (isolated molecules, 298.15 K, ±0.02 eV)

OB(O)C1OCCCO1

ion formed: atom; proton affinity (eV)
OB(O)C1OCCC[OH+]1: O; 8.690

OB(O)CC(O)(Cc1cnsn1)Oc1ccc2cccc(O)c2c1

OB(O)CC(O)(Cc1c[nH+]sn1)Oc1ccc2cccc(O)c2c1: N; 9.014
OB(O)CC(O)(Cc1cns[nH+]1)Oc1ccc2cccc(O)c2c1: N; 9.002
OB(O)CC(O)(Cc1cnsn1)Oc1ccc2cccc([OH2+])c2c1: O; 7.828

OB(O)CC1CCCS1

OB(O)CC1CCC[SH+]1: S; 9.116

OB(O)CC1CCSC1

OB(O)CC1CC[SH+]C1: S; 8.959
OB([OH2+])CC1CCSC1: O; 7.515